Computed reaction energies (isolated molecules, 298.15 K, from a machine-learned potential, ±3 kJ/mol)

| reaction | type | reaction enthalpy (kJ/mol) |
| --- | --- | --- |
| CC(=O)C1CCOCC1 + C (methane) → CC (ethane) + O=CC1CCOCC1 | exchange of groups with methane | 40 |